Conformers, computed (isolated molecules, atoms numbered as in the SMILES, hydrogens last, machine-learned potential, ±0.004 eV):

C=Cc1nc([C@@H](O)c2ccc3nncc(SC)c3c2)c(NN)[nH]1:

conformer  shape                                                                                                                          ΔE (eV)
1          C1-C2-C3-N4 -180°; N4-C5-C6-O7 83°; C5-C6-O7-H28 -45°; C5-C6-C8-C9 62°; C14-C15-S16-C17 2°                                     0.000
2          C1-C2-C3-N4 178°; N4-C5-C6-O7 43°; C5-C6-O7-H28 -33°; C5-C6-C8-C9 92°; C14-C15-S16-C17 115°; hydrogen bond O7-H···N4 2.19 Å    0.088
3          C1-C2-C3-N4 0°; N4-C5-C6-O7 86°; C5-C6-O7-H28 -44°; C5-C6-C8-C9 62°; C14-C15-S16-C17 114°                                      0.115
4          C1-C2-C3-N4 -179°; N4-C5-C6-O7 133°; C5-C6-O7-H28 -58°; C5-C6-C8-C9 60°; C14-C15-S16-C17 111°                                  0.127
5          C1-C2-C3-N4 179°; N4-C5-C6-O7 174°; C5-C6-O7-H28 97°; C5-C6-C8-C9 174°; C14-C15-S16-C17 113°; hydrogen bond N21-H···O7 2.20 Å  0.211

C=Cc1nc(/C(S)=N\O)c(O[C@@H](C)N)nc1NO:

conformer  shape                                                                                                                             ΔE (eV)
1          C1-C2-C3-N4 -10°; N4-C5-C6-S7 65°; C5-C6-S7-H22 180°; C6-N8-O9-H23 179°; C5-C10-O11-C12 -178°                                     0.000
2          C1-C2-C3-N4 162°; N4-C5-C6-S7 -61°; C5-C6-S7-H22 180°; C6-N8-O9-H23 -174°; C5-C10-O11-C12 169°; hydrogen bond O18-H···N15 1.91 Å  0.004
3          C1-C2-C3-N4 160°; N4-C5-C6-S7 60°; C5-C6-S7-H22 -180°; C6-N8-O9-H23 177°; C5-C10-O11-C12 -175°; hydrogen bond O18-H···N15 1.91 Å  0.005
4          C1-C2-C3-N4 9°; N4-C5-C6-S7 60°; C5-C6-S7-H22 -28°; C6-N8-O9-H23 178°; C5-C10-O11-C12 -176°                                       0.062

C=Cc1nc(C)cc(S)c1[C@@H](c1cccc(C(=O)O)c1)C(F)F:

conformer  shape                                                                                                 ΔE (eV)
1          C1-C2-C3-N4 -12°; C7-C8-S9-H31 2°; C8-C10-C11-C12 134°; C10-C11-C12-C13 136°; C15-C16-C17-O18 -1°     0.000
2          C1-C2-C3-N4 3°; C7-C8-S9-H31 -132°; C8-C10-C11-C12 127°; C10-C11-C12-C13 138°; C15-C16-C17-O18 0°     0.002
3          C1-C2-C3-N4 -14°; C7-C8-S9-H31 2°; C8-C10-C11-C12 133°; C10-C11-C12-C13 134°; C15-C16-C17-O18 178°    0.013
4          C1-C2-C3-N4 19°; C7-C8-S9-H31 -148°; C8-C10-C11-C12 -58°; C10-C11-C12-C13 -43°; C15-C16-C17-O18 177°  0.033
5          C1-C2-C3-N4 -15°; C7-C8-S9-H31 -133°; C8-C10-C11-C12 130°; C10-C11-C12-C13 128°; C15-C16-C17-O18 0°   0.045

C=Cc1nc(C=O)c(C(=O)O)cc1C(=O)c1n[nH]nc1N:

conformer  shape                                                                                                                                                               ΔE (eV)
1          C1-C2-C3-N4 -146°; N4-C5-C6-O7 177°; C5-C8-C9-O10 -178°; C8-C9-O11-H26 -2°; C12-C13-C14-O15 60°; hydrogen bond O11-H···O7 1.61 Å; hydrogen bond N21-H···O15 2.26 Å  0.000
2          C1-C2-C3-N4 4°; N4-C5-C6-O7 -158°; C5-C8-C9-O10 -132°; C8-C9-O11-H26 -178°; C12-C13-C14-O15 -134°; hydrogen bond N21-H···O15 2.21 Å                                 0.016
3          C1-C2-C3-N4 7°; N4-C5-C6-O7 -158°; C5-C8-C9-O10 -132°; C8-C9-O11-H26 -178°; C12-C13-C14-O15 50°; hydrogen bond N21-H···O15 2.25 Å                                   0.036
4          C1-C2-C3-N4 -2°; N4-C5-C6-O7 154°; C5-C8-C9-O10 -51°; C8-C9-O11-H26 178°; C12-C13-C14-O15 -135°; hydrogen bond N21-H···O15 2.21 Å                                   0.049

C=Cc1nc(CC(=O)C2CCCC2)nc2cnncc12:

conformer  shape                                                                  ΔE (eV)
1          C1-C2-C3-N4 4°; N4-C5-C6-C7 -77°; C5-C6-C7-O8 132°; C6-C7-C9-C10 89°   0.000
2          C1-C2-C3-N4 -4°; N4-C5-C6-C7 71°; C5-C6-C7-O8 19°; C6-C7-C9-C10 86°    0.000
3          C1-C2-C3-N4 -7°; N4-C5-C6-C7 74°; C5-C6-C7-O8 13°; C6-C7-C9-C10 75°    0.003
4          C1-C2-C3-N4 5°; N4-C5-C6-C7 -61°; C5-C6-C7-O8 -41°; C6-C7-C9-C10 -77°  0.003
5          C1-C2-C3-N4 0°; N4-C5-C6-C7 90°; C5-C6-C7-O8 140°; C6-C7-C9-C10 85°    0.022

C=Cc1nc(C[C@@H]2CS[C@@H]3[C@@H]2C[C@@H]2CCC[C@@H]23)cs1:

conformer  shape                                                  ΔE (eV)
1          C1-C2-C3-N4 -179°; N4-C5-C6-C7 -60°; C5-C6-C7-C8 -69°  0.000
2          C1-C2-C3-N4 -179°; N4-C5-C6-C7 48°; C5-C6-C7-C8 178°   0.023
3          C1-C2-C3-N4 0°; N4-C5-C6-C7 46°; C5-C6-C7-C8 178°      0.032